**Bond lengths and angles, computed (isolated molecules, atoms numbered as in the SMILES, hydrogens last)**

C=CO[C@H](/C=C\F)C(=O)O:

bond	length (Å)
C1=C2	1.332
C2-O3	1.360
O3-C4	1.413
C4-C5	1.494
C5=C6	1.324
C6-F7	1.338
C4-C8	1.527
C8=O9	1.201
C8-O10	1.341
C1-H11	1.078
C1-H12	1.079
C2-H13	1.080
C4-H14	1.090
C5-H15	1.080
C6-H16	1.079
O10-H17	0.966

angle	value (degrees)
C1-C2-O3	127.8
C2-O3-C4	115.9
O3-C4-C5	107.0
O3-C4-C8	112.2
C5-C4-C8	108.9
C4-C5-C6	123.9
C5-C6-F7	122.1
C4-C8-O9	123.8
C4-C8-O10	112.1
O9-C8-O10	124.0

C=CO[C@H](/C=C/F)C(N)=O:

bond	length (Å)
C1=C2	1.331
C2-O3	1.365
O3-C4	1.416
C4-C5	1.496
C5=C6	1.323
C6-F7	1.341
C4-C8	1.533
C8-N9	1.348
C8=O10	1.215
C1-H11	1.079
C1-H12	1.078
C2-H13	1.080
C4-H14	1.092
C5-H15	1.081
C6-H16	1.078
N9-H17	1.003
N9-H18	1.002

angle	value (degrees)
C1-C2-O3	127.6
C2-O3-C4	116.0
O3-C4-C5	109.1
O3-C4-C8	113.0
C5-C4-C8	108.5
C4-C5-C6	123.0
C5-C6-F7	120.8
C4-C8-N9	115.1
C4-C8-O10	120.1
N9-C8-O10	124.7

C=CO[C@H](/C=C\F)C(N)=O:

bond	length (Å)
C1=C2	1.331
C2-O3	1.363
O3-C4	1.425
C4-C5	1.495
C5=C6	1.323
C6-F7	1.343
C4-C8	1.530
C8-N9	1.349
C8=O10	1.214
C1-H11	1.078
C1-H12	1.078
C2-H13	1.080
C4-H14	1.091
C5-H15	1.081
C6-H16	1.078
N9-H17	1.003
N9-H18	1.002

angle	value (degrees)
C1-C2-O3	128.2
C2-O3-C4	117.2
O3-C4-C5	111.1
O3-C4-C8	108.6
C5-C4-C8	110.0
C4-C5-C6	124.6
C5-C6-F7	121.9
C4-C8-N9	115.6
C4-C8-O10	119.9
N9-C8-O10	124.5

C=CO[C@H](/C=C/F)[C@H]1CO1:

bond	length (Å)
C1=C2	1.328
C2-O3	1.367
O3-C4	1.418
C4-C5	1.495
C5=C6	1.324
C6-F7	1.342
C4-C8	1.506
C8-C9	1.460
C9-O10	1.430
O10-C8	1.429
C1-H11	1.079
C1-H12	1.077
C2-H13	1.082
C4-H14	1.097
C5-H15	1.081
C6-H16	1.077
C8-H17	1.084
C9-H18	1.081
C9-H19	1.084

angle	value (degrees)
C1-C2-O3	121.2
C2-O3-C4	115.0
O3-C4-C5	108.4
O3-C4-C8	111.1
C5-C4-C8	110.2
C4-C5-C6	123.1
C5-C6-F7	120.7
C4-C8-C9	120.3
C4-C8-O10	116.2
C9-C8-O10	59.3
C8-C9-O10	59.3
C9-O10-C8	61.4

C=CO[C@H](/C=C/F)[C@@H]1CO1:

bond	length (Å)
C1=C2	1.332
C2-O3	1.360
O3-C4	1.420
C4-C5	1.500
C5=C6	1.323
C6-F7	1.342
C4-C8	1.507
C8-C9	1.458
C9-O10	1.435
O10-C8	1.424
C1-H11	1.078
C1-H12	1.078
C2-H13	1.080
C4-H14	1.095
C5-H15	1.082
C6-H16	1.079
C8-H17	1.084
C9-H18	1.081
C9-H19	1.082

angle	value (degrees)
C1-C2-O3	128.1
C2-O3-C4	117.5
O3-C4-C5	113.2
O3-C4-C8	105.8
C5-C4-C8	110.3
C4-C5-C6	123.1
C5-C6-F7	121.2
C4-C8-C9	120.8
C4-C8-O10	114.2
C9-C8-O10	59.7
C8-C9-O10	59.0
C9-O10-C8	61.3

C=CO[C@H](/C=C/F)CC(=O)O:

bond	length (Å)
C1=C2	1.334
C2-O3	1.356
O3-C4	1.427
C4-C5	1.491
C5=C6	1.323
C6-F7	1.339
C4-C8	1.526
C8-C9	1.502
C9=O10	1.204
C9-O11	1.345
C1-H12	1.078
C1-H13	1.079
C2-H14	1.080
C4-H15	1.091
C5-H16	1.082
C6-H17	1.080
C8-H18	1.088
C8-H19	1.092
O11-H20	0.966

angle	value (degrees)
C1-C2-O3	128.5
C2-O3-C4	116.8
O3-C4-C5	106.9
O3-C4-C8	109.4
C5-C4-C8	111.6
C4-C5-C6	121.1
C5-C6-F7	121.6
C4-C8-C9	111.6
C8-C9-O10	125.3
C8-C9-O11	111.9
O10-C9-O11	122.8